Enthalpies of homolysis, calculated (gas phase, 298.15 K, ±0.5 kcal/mol)

**COC=CCCN**

bond: radicals formed; enthalpy of homolysis (kcal/mol)
C-H: COC=[C]CCN + [H] (hydrogen atom); 109.5
C-H: CO[C]=CCCN + [H] (hydrogen atom); 109.4
C-C: [CH]=COC + [CH2]CN; 102.2
C-O: C[O] (methoxy radical) + [CH]=CCCN; 100.4
N-H: COC=CCC[NH] + [H] (hydrogen atom); 100.0
C-H: [CH2]OC=CCCN + [H] (hydrogen atom); 98.1
C-H: COC=CC[CH]N + [H] (hydrogen atom); 91.7
C-H: COC=C[CH]CN + [H] (hydrogen atom); 87.1
C-N: [CH2]CC=COC + [NH2] (amino radical); 86.4
C-C: [CH2]C=COC + [CH2]N; 67.7
C-O: [CH3] (methyl radical) + NCCC=C[O]; 60.5

**CCC1CCCC1F**

C-F: CCC1[CH]CCC1 + [F] (fluorine atom); 112.7
C-H: [CH2]CC1CCCC1F + [H] (hydrogen atom); 101.3
C-H: C[CH]C1CCCC1F + [H] (hydrogen atom); 98.6
C-H: CCC1CCC[C]1F + [H] (hydrogen atom); 98.2
C-H: CCC1[CH]CCC1F + [H] (hydrogen atom); 97.2
C-H: CCC1CC[CH]C1F + [H] (hydrogen atom); 97.2
C-H: CCC1C[CH]CC1F + [H] (hydrogen atom); 96.7
C-H: CC[C]1CCCC1F + [H] (hydrogen atom); 95.1
C-C: [CH3] (methyl radical) + [CH2]C1CCCC1F; 89.4
C-C: [CH2]C (ethyl radical) + FC1[CH]CCC1; 86.0

**Cc1ccc2ccc(Cl)cc2n1**

C-H: Cc1ccc2ccc(Cl)[c]c2n1 + [H] (hydrogen atom); 116.6
C-H: Cc1ccc2c[c]c(Cl)cc2n1 + [H] (hydrogen atom); 114.8
C-H: Cc1ccc2[c]cc(Cl)cc2n1 + [H] (hydrogen atom); 113.0
C-H: Cc1[c]cc2ccc(Cl)cc2n1 + [H] (hydrogen atom); 112.9
C-H: Cc1c[c]c2ccc(Cl)cc2n1 + [H] (hydrogen atom); 112.4
C-C: [CH3] (methyl radical) + Clc1ccc2cc[c]nc2c1; 99.5
C-Cl: Cc1ccc2cc[c]cc2n1 + [Cl] (chlorine atom); 96.8
C-H: [CH2]c1ccc2ccc(Cl)cc2n1 + [H] (hydrogen atom); 90.9